Geometry and vibrations, computed (isolated molecules, Å, at the energy minimum)

CC(=O)CC(=C=O)N(C)C, C7H11NO2:

Frequencies (harmonic, cm-1): 31, 58, 59, 104, 140, 143, 229, 253, 262, 292, 368, 401, 433, 452, 492, 502, 570, 680, 737, 801, 870, 957, 1015, 1038, 1068, 1121, 1164, 1187, 1203, 1232, 1262, 1298, 1339, 1390, 1409, 1443, 1461, 1470, 1475, 1484, 1492, 1504, 1506, 1524, 1778, 2152, 2954, 2976, 3041, 3045, 3082, 3091, 3094, 3117, 3133, 3137, 3165
Zero-point energy: 452.7 kJ/mol
Entropy at 298.15 K (vibrations below 60 cm^-1 counted as 60): 447.5 J/(mol K)
Rotational constants (GHz): 1.703, 0.967, 0.794

21
CC(=O)CC(=C=O)N(C)C C7H11NO2
C -2.28 -0.56 0.92
C -2.08 0.12 -0.41
O -2.79 1.02 -0.79
C -0.95 -0.40 -1.29
C 0.32 -0.57 -0.51
C 0.97 -1.73 -0.52
O 1.49 -2.77 -0.45
N 0.81 0.54 0.23
C 1.74 0.17 1.29
C 1.37 1.58 -0.62
H -2.26 -1.64 0.82
H -3.22 -0.24 1.36
H -1.46 -0.28 1.58
H -0.84 0.29 -2.12
H -1.26 -1.37 -1.70
H 2.67 -0.26 0.90
H 1.99 1.06 1.87
H 1.26 -0.55 1.95
H 2.30 1.26 -1.11
H 0.65 1.86 -1.39
H 1.58 2.46 -0.02

CC(=O)CC(=C=O)c1ccc([N+](=O)[O-])cc1, C11H9NO4:

Frequencies (harmonic, cm-1): 32, 39, 52, 59, 75, 99, 119, 141, 180, 239, 267, 322, 354, 392, 417, 428, 484, 499, 526, 533, 555, 586, 640, 695, 703, 750, 767, 799, 844, 868, 869, 873, 984, 996, 1002, 1015, 1030, 1075, 1133, 1137, 1191, 1215, 1255, 1279, 1309, 1324, 1350, 1384, 1397, 1403, 1454, 1467, 1470, 1484, 1542, 1580, 1645, 1650, 1777, 2172, 3043, 3045, 3103, 3113, 3167, 3174, 3203, 3235, 3235
Zero-point energy: 479.9 kJ/mol
Entropy at 298.15 K (vibrations below 60 cm^-1 counted as 60): 519.0 J/(mol K)
Rotational constants (GHz): 0.911, 0.292, 0.237

25
CC(=O)CC(=C=O)c1ccc([N+](=O)[O-])cc1 C11H9NO4
C -1.26 2.88 -0.10
C -0.39 2.55 1.09
O 0.60 3.19 1.37
C -0.81 1.37 1.96
C -1.21 0.15 1.16
C -2.46 -0.27 1.24
O -3.56 -0.62 1.31
C -0.25 -0.57 0.32
C 1.09 -0.18 0.28
C 2.01 -0.84 -0.52
C 1.58 -1.91 -1.28
N 2.54 -2.62 -2.13
O 3.70 -2.22 -2.12
O 2.13 -3.55 -2.80
C 0.26 -2.33 -1.27
C -0.65 -1.66 -0.48
H -0.98 3.85 -0.49
H -1.11 2.12 -0.87
H -2.31 2.86 0.17
H 0.00 1.15 2.64
H -1.66 1.71 2.56
H 1.43 0.66 0.88
H 3.04 -0.54 -0.55
H -0.04 -3.17 -1.89
H -1.68 -1.99 -0.47

CC(=O)CC(Cl)=C=O, C5H5ClO2:

Frequencies (harmonic, cm-1): 48, 76, 98, 139, 189, 228, 267, 350, 468, 507, 567, 585, 755, 845, 852, 986, 1057, 1059, 1205, 1220, 1377, 1394, 1412, 1466, 1476, 1486, 1772, 2197, 3019, 3048, 3049, 3120, 3169
Zero-point energy: 236.2 kJ/mol
Entropy at 298.15 K (vibrations below 60 cm^-1 counted as 60): 396.9 J/(mol K)
Rotational constants (GHz): 2.696, 1.134, 0.806

13
CC(=O)CC(Cl)=C=O C5H5ClO2
C 1.22 -0.56 1.61
C 0.05 -0.23 0.73
O -1.09 -0.23 1.14
C 0.34 0.12 -0.71
C -0.89 0.50 -1.45
Cl -0.71 0.96 -3.12
C -2.13 0.53 -0.99
O -3.26 0.60 -0.74
H 1.86 -1.30 1.13
H 0.87 -0.93 2.56
H 1.82 0.34 1.76
H 0.83 -0.74 -1.18
H 1.08 0.93 -0.73

CC(=O)CC(F)=C=O, C5H5FO2:

Frequencies (harmonic, cm-1): 44, 62, 129, 157, 176, 331, 343, 432, 447, 479, 540, 676, 776, 830, 850, 1009, 1034, 1183, 1240, 1251, 1321, 1398, 1424, 1452, 1470, 1484, 1783, 2197, 3044, 3047, 3101, 3116, 3170
Zero-point energy: 239.2 kJ/mol
Entropy at 298.15 K (vibrations below 60 cm^-1 counted as 60): 385.9 J/(mol K)
Rotational constants (GHz): 3.874, 1.144, 1.093

13
CC(=O)CC(F)=C=O C5H5FO2
C 0.14 0.28 -1.66
C -1.03 0.30 -0.71
O -2.13 0.67 -1.04
C -0.80 -0.18 0.72
C 0.55 0.11 1.26
F 0.91 1.42 1.34
C 1.42 -0.80 1.66
O 2.17 -1.62 2.00
H 0.63 -0.69 -1.63
H -0.20 0.50 -2.66
H 0.87 1.02 -1.34
H -0.95 -1.26 0.72
H -1.58 0.25 1.35